Effects of one substituent (calculated, gas phase, 298.15 K, machine-learned potential, ±2 kJ/mol)

Bond dissociation enthalpy:

{"substituent": "phenyl", "molecule": "CC(=O)OCC(C)OC(=O)Cc1ccccc1", "product": "CC(=O)OC[CH]OC(=O)Cc1ccccc1 + [CH3]", "bond_dissociation_enthalpy_kj_per_mol": 378}
{"substituent": "phenoxy", "molecule": "CC(=O)OCC(C)OC(=O)COc1ccccc1", "product": "CC(=O)OC[CH]OC(=O)COc1ccccc1 + [CH3]", "bond_dissociation_enthalpy_kj_per_mol": 381}
{"substituent": "H", "molecule": "CC(=O)OCC(C)OC(C)=O", "product": "CC(=O)O[CH]COC(C)=O + [CH3]", "bond_dissociation_enthalpy_kj_per_mol": 383}
{"substituent": "tert-butyl", "molecule": "CC(=O)OCC(C)OC(=O)CC(C)(C)C", "product": "CC(=O)OC[CH]OC(=O)CC(C)(C)C + [CH3]", "bond_dissociation_enthalpy_kj_per_mol": 383}
{"substituent": "mercapto", "molecule": "CC(=O)OCC(C)OC(=O)CS", "product": "CC(=O)OC[CH]OC(=O)CS + [CH3]", "bond_dissociation_enthalpy_kj_per_mol": 385}
{"substituent": "trifluoromethyl", "molecule": "CC(=O)OCC(C)OC(=O)CC(F)(F)F", "product": "CC(=O)OC[CH]OC(=O)CC(F)(F)F + [CH3]", "bond_dissociation_enthalpy_kj_per_mol": 386}

{"substituent": "H", "molecule": "CC(=O)NCCl", "product": "CC([NH])=O + [CH2]Cl", "bond_dissociation_enthalpy_kj_per_mol": 390}
{"substituent": "hydroxy", "molecule": "O=C(CO)NCCl", "product": "[NH]C(=O)CO + [CH2]Cl", "bond_dissociation_enthalpy_kj_per_mol": 398}
{"substituent": "benzyl", "molecule": "O=C(CCc1ccccc1)NCCl", "product": "[NH]C(=O)CCc1ccccc1 + [CH2]Cl", "bond_dissociation_enthalpy_kj_per_mol": 399}
{"substituent": "tert-butyl", "molecule": "CC(C)(C)CC(=O)NCCl", "product": "CC(C)(C)CC([NH])=O + [CH2]Cl", "bond_dissociation_enthalpy_kj_per_mol": 399}
{"substituent": "cyclopropyl", "molecule": "O=C(CC1CC1)NCCl", "product": "[NH]C(=O)CC1CC1 + [CH2]Cl", "bond_dissociation_enthalpy_kj_per_mol": 400}
{"substituent": "hydroxymethyl", "molecule": "O=C(CCO)NCCl", "product": "[NH]C(=O)CCO + [CH2]Cl", "bond_dissociation_enthalpy_kj_per_mol": 400}
{"substituent": "acetoxy", "molecule": "CC(=O)OCC(=O)NCCl", "product": "CC(=O)OCC([NH])=O + [CH2]Cl", "bond_dissociation_enthalpy_kj_per_mol": 400}
{"substituent": "trifluoromethyl", "molecule": "O=C(CC(F)(F)F)NCCl", "product": "[NH]C(=O)CC(F)(F)F + [CH2]Cl", "bond_dissociation_enthalpy_kj_per_mol": 401}
{"substituent": "dimethoxyphosphoryloxy", "molecule": "COP(=O)(OC)OCC(=O)NCCl", "product": "COP(=O)(OC)OCC([NH])=O + [CH2]Cl", "bond_dissociation_enthalpy_kj_per_mol": 402}
{"substituent": "mercapto", "molecule": "O=C(CS)NCCl", "product": "[NH]C(=O)CS + [CH2]Cl", "bond_dissociation_enthalpy_kj_per_mol": 402}
{"substituent": "vinyl", "molecule": "C=CCC(=O)NCCl", "product": "C=CCC([NH])=O + [CH2]Cl", "bond_dissociation_enthalpy_kj_per_mol": 403}
{"substituent": "bromo", "molecule": "O=C(CBr)NCCl", "product": "[NH]C(=O)CBr + [CH2]Cl", "bond_dissociation_enthalpy_kj_per_mol": 403}
{"substituent": "amino", "molecule": "NCC(=O)NCCl", "product": "[NH]C(=O)CN + [CH2]Cl", "bond_dissociation_enthalpy_kj_per_mol": 404}
{"substituent": "methylthio", "molecule": "CSCC(=O)NCCl", "product": "CSCC([NH])=O + [CH2]Cl", "bond_dissociation_enthalpy_kj_per_mol": 405}
{"substituent": "carboxy", "molecule": "O=C(O)CC(=O)NCCl", "product": "[NH]C(=O)CC(=O)O + [CH2]Cl", "bond_dissociation_enthalpy_kj_per_mol": 406}
{"substituent": "carbamoyl", "molecule": "NC(=O)CC(=O)NCCl", "product": "[NH]C(=O)CC(N)=O + [CH2]Cl", "bond_dissociation_enthalpy_kj_per_mol": 406}
{"substituent": "chloro", "molecule": "O=C(CCl)NCCl", "product": "[NH]C(=O)CCl + [CH2]Cl", "bond_dissociation_enthalpy_kj_per_mol": 407}
{"substituent": "ethynyl", "molecule": "C#CCC(=O)NCCl", "product": "C#CCC([NH])=O + [CH2]Cl", "bond_dissociation_enthalpy_kj_per_mol": 407}
{"substituent": "methoxycarbonyl", "molecule": "COC(=O)CC(=O)NCCl", "product": "COC(=O)CC([NH])=O + [CH2]Cl", "bond_dissociation_enthalpy_kj_per_mol": 407}
{"substituent": "phosphono", "molecule": "O=C(CP(=O)(O)O)NCCl", "product": "[NH]C(=O)CP(=O)(O)O + [CH2]Cl", "bond_dissociation_enthalpy_kj_per_mol": 407}

Deprotonation enthalpy:

{"substituent": "cyano", "molecule": "N#Cc1cccc(S(=O)(=O)NCC(N)=O)c1", "product": "N#Cc1cccc(S(=O)(=O)[N-]CC(N)=O)c1", "deprotonation_enthalpy_kj_per_mol": 1363}
{"substituent": "carbamoyl", "molecule": "NC(=O)CNS(=O)(=O)c1cccc(C(N)=O)c1", "product": "NC(=O)C[N-]S(=O)(=O)c1cccc(C(N)=O)c1", "deprotonation_enthalpy_kj_per_mol": 1364}
{"substituent": "trifluoromethyl", "molecule": "NC(=O)CNS(=O)(=O)c1cccc(C(F)(F)F)c1", "product": "NC(=O)C[N-]S(=O)(=O)c1cccc(C(F)(F)F)c1", "deprotonation_enthalpy_kj_per_mol": 1372}
{"substituent": "formyl", "molecule": "NC(=O)CNS(=O)(=O)c1cccc(C=O)c1", "product": "NC(=O)C[N-]S(=O)(=O)c1cccc(C=O)c1", "deprotonation_enthalpy_kj_per_mol": 1375}
{"substituent": "chloro", "molecule": "NC(=O)CNS(=O)(=O)c1cccc(Cl)c1", "product": "NC(=O)C[N-]S(=O)(=O)c1cccc(Cl)c1", "deprotonation_enthalpy_kj_per_mol": 1376}
{"substituent": "acetyl", "molecule": "CC(=O)c1cccc(S(=O)(=O)NCC(N)=O)c1", "product": "CC(=O)c1cccc(S(=O)(=O)[N-]CC(N)=O)c1", "deprotonation_enthalpy_kj_per_mol": 1377}
{"substituent": "fluoro", "molecule": "NC(=O)CNS(=O)(=O)c1cccc(F)c1", "product": "NC(=O)C[N-]S(=O)(=O)c1cccc(F)c1", "deprotonation_enthalpy_kj_per_mol": 1378}
{"substituent": "methylsulfonyl", "molecule": "CS(=O)(=O)c1cccc(S(=O)(=O)NCC(N)=O)c1", "product": "CS(=O)(=O)c1cccc(S(=O)(=O)[N-]CC(N)=O)c1", "deprotonation_enthalpy_kj_per_mol": 1379}
{"substituent": "mercapto", "molecule": "NC(=O)CNS(=O)(=O)c1cccc(S)c1", "product": "NC(=O)C[N-]S(=O)(=O)c1cccc(S)c1", "deprotonation_enthalpy_kj_per_mol": 1383}
{"substituent": "acetamido", "molecule": "CC(=O)Nc1cccc(S(=O)(=O)NCC(N)=O)c1", "product": "CC(=O)Nc1cccc(S(=O)(=O)[N-]CC(N)=O)c1", "deprotonation_enthalpy_kj_per_mol": 1383}
{"substituent": "ethynyl", "molecule": "C#Cc1cccc(S(=O)(=O)NCC(N)=O)c1", "product": "C#Cc1cccc(S(=O)(=O)[N-]CC(N)=O)c1", "deprotonation_enthalpy_kj_per_mol": 1384}
{"substituent": "hydroxy", "molecule": "NC(=O)CNS(=O)(=O)c1cccc(O)c1", "product": "NC(=O)C[N-]S(=O)(=O)c1cccc(O)c1", "deprotonation_enthalpy_kj_per_mol": 1386}
{"substituent": "methoxycarbonyl", "molecule": "COC(=O)c1cccc(S(=O)(=O)NCC(N)=O)c1", "product": "COC(=O)c1cccc(S(=O)(=O)[N-]CC(N)=O)c1", "deprotonation_enthalpy_kj_per_mol": 1387}
{"substituent": "methoxy", "molecule": "COc1cccc(S(=O)(=O)NCC(N)=O)c1", "product": "COc1cccc(S(=O)(=O)[N-]CC(N)=O)c1", "deprotonation_enthalpy_kj_per_mol": 1393}
{"substituent": "tert-butyl", "molecule": "CC(C)(C)c1cccc(S(=O)(=O)NCC(N)=O)c1", "product": "CC(C)(C)c1cccc(S(=O)(=O)[N-]CC(N)=O)c1", "deprotonation_enthalpy_kj_per_mol": 1394}
{"substituent": "isopropyl", "molecule": "CC(C)c1cccc(S(=O)(=O)NCC(N)=O)c1", "product": "CC(C)c1cccc(S(=O)(=O)[N-]CC(N)=O)c1", "deprotonation_enthalpy_kj_per_mol": 1394}
{"substituent": "cyclopropyl", "molecule": "NC(=O)CNS(=O)(=O)c1cccc(C2CC2)c1", "product": "NC(=O)C[N-]S(=O)(=O)c1cccc(C2CC2)c1", "deprotonation_enthalpy_kj_per_mol": 1395}
{"substituent": "dimethylamino", "molecule": "CN(C)c1cccc(S(=O)(=O)NCC(N)=O)c1", "product": "CN(C)c1cccc(S(=O)(=O)[N-]CC(N)=O)c1", "deprotonation_enthalpy_kj_per_mol": 1397}
{"substituent": "amino", "molecule": "NC(=O)CNS(=O)(=O)c1cccc(N)c1", "product": "NC(=O)C[N-]S(=O)(=O)c1cccc(N)c1", "deprotonation_enthalpy_kj_per_mol": 1397}
{"substituent": "acetoxy", "molecule": "CC(=O)Oc1cccc(S(=O)(=O)NCC(N)=O)c1", "product": "CC(=O)Oc1cccc(S(=O)(=O)[N-]CC(N)=O)c1", "deprotonation_enthalpy_kj_per_mol": 1403}